Bond dissociation enthalpies of C=CCCc1cccc(S)c1 (calculated, gas phase, 298.15 K, ±0.5 kcal/mol):

{"bond": "C-H", "radicals_formed": "C=CCCc1[c]ccc(S)c1 + [H]", "bond_dissociation_enthalpy_kcal_per_mol": 113.2}
{"bond": "C-H", "radicals_formed": "C=CCCc1cc[c]c(S)c1 + [H]", "bond_dissociation_enthalpy_kcal_per_mol": 113.1}
{"bond": "C-H", "radicals_formed": "C=CCCc1[c]c(S)ccc1 + [H]", "bond_dissociation_enthalpy_kcal_per_mol": 112.8}
{"bond": "C-H", "radicals_formed": "C=CCCc1c[c]cc(S)c1 + [H]", "bond_dissociation_enthalpy_kcal_per_mol": 112.4}
{"bond": "C-H", "radicals_formed": "[CH]=CCCc1cccc(S)c1 + [H]", "bond_dissociation_enthalpy_kcal_per_mol": 110.9}
{"bond": "C-H", "radicals_formed": "C=[C]CCc1cccc(S)c1 + [H]", "bond_dissociation_enthalpy_kcal_per_mol": 107.5}
{"bond": "C-C", "radicals_formed": "[CH2]CC=C + Sc1c[c]ccc1", "bond_dissociation_enthalpy_kcal_per_mol": 103.1}
{"bond": "C-C", "radicals_formed": "[CH]=C + [CH2]Cc1cccc(S)c1", "bond_dissociation_enthalpy_kcal_per_mol": 100.8}
{"bond": "C-H", "radicals_formed": "C=CC[CH]c1cccc(S)c1 + [H]", "bond_dissociation_enthalpy_kcal_per_mol": 88.2}
{"bond": "C-S", "radicals_formed": "C=CCCc1c[c]ccc1 + [SH]", "bond_dissociation_enthalpy_kcal_per_mol": 87.7}
{"bond": "C-H", "radicals_formed": "C=C[CH]Cc1cccc(S)c1 + [H]", "bond_dissociation_enthalpy_kcal_per_mol": 85.7}
{"bond": "S-H", "radicals_formed": "C=CCCc1cccc([S])c1 + [H]", "bond_dissociation_enthalpy_kcal_per_mol": 80.2}
{"bond": "C-C", "radicals_formed": "[CH2]C=C + [CH2]c1cccc(S)c1", "bond_dissociation_enthalpy_kcal_per_mol": 62.9}